# Calculated bonds broken and formed (gas phase, 298.15 K, bond dissociation enthalpies in kJ/mol, ±2 kJ/mol)

OCCc1cscn1 + C → CCO + Cc1cscn1: ΔH 20.2 kJ/mol
  broken: C-C in OCCc1cscn1 326.3, C-H in C 438.0
  formed: C-C in CCO 363.9, C-H in Cc1cscn1 380.2